## Computed electron affinities of radicals (isolated molecules, 298.15 K, ±0.5 kcal/mol)

radical	anion	electron affinity (kcal/mol)
C#CCC=C[CH]C(C)=O	C#CCC=C[CH-]C(C)=O	43.5
C[Si](C)(C)C([O])CF	C[Si](C)(C)C([O-])CF	44.1
C#CCC=CCC([CH2])=O	C#CCC=CCC([CH2-])=O	46.8
[C]#CCC=CCC(C)C	[C-]#CCC=CCC(C)C	68.5
[C]#CCC=CCN(C)C	[C-]#CCC=CCN(C)C	68.6
[C]#CCC=CCC=[N+]=[N-]	[C-]#CCC=CCC=[N+]=[N-]	70.6
[C]#CCC=CCC(C)=O	[C-]#CCC=CCC(C)=O	74.6